**Bond strengths (calculated, isolated molecules, 298.15 K, from a machine-learned potential, ±0.5 kcal/mol)**

**CC(O)(O)C1CCC1**

{"bond": "O-H", "radicals_formed": "CC([O])(O)C1CCC1 + [H]", "bond_dissociation_enthalpy_kcal_per_mol": 106.1}
{"bond": "C-H", "radicals_formed": "[CH2]C(O)(O)C1CCC1 + [H]", "bond_dissociation_enthalpy_kcal_per_mol": 103.3}
{"bond": "C-H", "radicals_formed": "CC(O)(O)C1[CH]CC1 + [H]", "bond_dissociation_enthalpy_kcal_per_mol": 100.4}
{"bond": "C-H", "radicals_formed": "CC(O)(O)[C]1CCC1 + [H]", "bond_dissociation_enthalpy_kcal_per_mol": 100.3}
{"bond": "C-O", "radicals_formed": "C[C](O)C1CCC1 + [OH]", "bond_dissociation_enthalpy_kcal_per_mol": 100.3}
{"bond": "C-H", "radicals_formed": "CC(O)(O)C1C[CH]C1 + [H]", "bond_dissociation_enthalpy_kcal_per_mol": 100.1}
{"bond": "C-C", "radicals_formed": "C[C](O)O + [CH]1CCC1", "bond_dissociation_enthalpy_kcal_per_mol": 89.9}
{"bond": "C-C", "radicals_formed": "[CH3] + O[C](O)C1CCC1", "bond_dissociation_enthalpy_kcal_per_mol": 89.5}

**C#CC1CCN(CO)CC1**

{"bond": "C-H", "radicals_formed": "[C]#CC1CCN(CO)CC1 + [H]", "bond_dissociation_enthalpy_kcal_per_mol": 133.2}
{"bond": "C-C", "radicals_formed": "[C]#C + OCN1CC[CH]CC1", "bond_dissociation_enthalpy_kcal_per_mol": 124.6}
{"bond": "O-H", "radicals_formed": "C#CC1CCN(C[O])CC1 + [H]", "bond_dissociation_enthalpy_kcal_per_mol": 104.9}
{"bond": "C-H", "radicals_formed": "C#CC1[CH]CN(CO)CC1 + [H]", "bond_dissociation_enthalpy_kcal_per_mol": 101.6}
{"bond": "C-H", "radicals_formed": "C#CC1CCN([CH]O)CC1 + [H]", "bond_dissociation_enthalpy_kcal_per_mol": 95.4}
{"bond": "C-H", "radicals_formed": "C#CC1C[CH]N(CO)CC1 + [H]", "bond_dissociation_enthalpy_kcal_per_mol": 92.2}
{"bond": "C-O", "radicals_formed": "C#CC1CCN([CH2])CC1 + [OH]", "bond_dissociation_enthalpy_kcal_per_mol": 90.4}
{"bond": "C-H", "radicals_formed": "C#C[C]1CCN(CO)CC1 + [H]", "bond_dissociation_enthalpy_kcal_per_mol": 87.6}
{"bond": "C-N", "radicals_formed": "C#CC1CC[N]CC1 + [CH2]O", "bond_dissociation_enthalpy_kcal_per_mol": 82.7}